# Effects of one substituent (computed, gas phase, 298.15 K, ±2 kJ/mol)

## Bond dissociation enthalpy

substituent: molecule; product; bond dissociation enthalpy (kJ/mol)
benzyl: O=C(O)CCC(=O)Cc1ccccc1; [CH2]CC(=O)O + O=[C]Cc1ccccc1; 360.1
methoxy: COC(=O)CCC(=O)O; CO[C]=O + [CH2]CC(=O)O; 396.4
methylthio: CSC(=O)CCC(=O)O; CS[C]=O + [CH2]CC(=O)O; 349.8
2-hydroxyethyl: O=C(O)CCC(=O)CCO; [CH2]CC(=O)O + O=[C]CCO; 357.6
4-chlorophenyl: O=C(O)CCC(=O)c1ccc(Cl)cc1; [CH2]CC(=O)O + O=[C]c1ccc(Cl)cc1; 358.6
carboxy: O=C(O)CCC(=O)C(=O)O; [CH2]CC(=O)O + O=[C]C(=O)O; 371.9
H: O=CCCC(=O)O; [CH]=O + [CH2]CC(=O)O; 353.6
dimethylamino: CN(C)C(=O)CCC(=O)O; CN(C)[C]=O + [CH2]CC(=O)O; 361.3

## Proton affinity

substituent: molecule; product; proton affinity (kJ/mol)
hydroxymethyl: N#CCC(N)CCO; N#CCC([NH3+])CCO; 924.8
acetamido: CC(=O)NCC(N)CC#N; CC(=O)NCC([NH3+])CC#N; 942.1
hydroxy: N#CCC(N)CO; N#CCC([NH3+])CO; 895.8
ethyl: CCCC(N)CC#N; CCCC([NH3+])CC#N; 895.4
carboxy: N#CCC(N)CC(=O)O; N#CCC([NH3+])CC(=O)O; 901.9
phenyl: N#CCC(N)Cc1ccccc1; N#CCC([NH3+])Cc1ccccc1; 909.2
dimethylamino: CN(C)CC(N)CC#N; CN(C)CC([NH3+])CC#N; 931.7
benzyl: N#CCC(N)CCc1ccccc1; N#CCC([NH3+])CCc1ccccc1; 925.1

acetyl: C#CCCOCOCC(C)=O; C#CCCOC[OH+]CC(C)=O; 848.0
H: C#CCCOCOC; C#CCCOC[OH+]C; 852.9
methylsulfonyl: C#CCCOCOCS(C)(=O)=O; C#CCCOC[OH+]CS(C)(=O)=O; 815.9
dihydroxyboryl: C#CCCOCOCB(O)O; C#CCCOC[OH+]CB(O)O; 830.5
2-oxopropyl: C#CCCOCOCCC(C)=O; C#CCCOC[OH+]CCC(C)=O; 875.6
propargyl: C#CCCOCOCCC#C; C#CCCOC[OH+]CCC#C; 827.5